Conformers, computed (gas phase, atoms numbered as in the SMILES, hydrogens last, ±0.4 kJ/mol)

C[S@@](=O)C1=CCC[C@H]1C(C)(C)C

conformer: shape | relative energy (kJ/mol)
1: C1-S2-C4-C5 114°; C7-C8-C9-C10 72° | 0.0
2: C1-S2-C4-C5 28°; C7-C8-C9-C10 51° | 2.0
3: C1-S2-C4-C5 136°; C7-C8-C9-C10 65° | 2.2

O=C(Oc1cc(/N=N/C2CCCCCC2)on1)[C@@H]1CNCSC1

1: O1-C2-O3-C4 1°; C2-O3-C4-C5 -46°; C5-C6-N7-N8 -3°; N7-N8-C9-C10 -127°; O1-C2-C18-C19 1°; C2 on C18 equatorial | 0.0
2: O1-C2-O3-C4 7°; C2-O3-C4-C5 51°; C5-C6-N7-N8 -179°; N7-N8-C9-C10 -108°; O1-C2-C18-C19 -24°; C2 on C18 axial | 6.7
3: O1-C2-O3-C4 3°; C2-O3-C4-C5 34°; C5-C6-N7-N8 -180°; N7-N8-C9-C10 108°; O1-C2-C18-C19 9°; C2 on C18 equatorial | 8.6
4: O1-C2-O3-C4 -2°; C2-O3-C4-C5 -5°; C5-C6-N7-N8 3°; N7-N8-C9-C10 -108°; O1-C2-C18-C19 112° | 8.7
5: O1-C2-O3-C4 0°; C2-O3-C4-C5 26°; C5-C6-N7-N8 176°; N7-N8-C9-C10 124°; O1-C2-C18-C19 110° | 10.7

O=C(O)n1cnc(NCc2n[nH]c(SCOC(F)(F)F)n2)n1

1: O1-C2-O3-H23 180°; O1-C2-N4-C5 -1°; N6-C7-N8-C9 -165°; C7-N8-C9-C10 67°; N8-C9-C10-N11 20°; hydrogen bond O3-H···N22 2.00 Å | 0.0
2: O1-C2-O3-H23 -179°; O1-C2-N4-C5 5°; N6-C7-N8-C9 35°; C7-N8-C9-C10 82°; N8-C9-C10-N11 113°; hydrogen bond O3-H···N22 2.00 Å | 0.0
3: O1-C2-O3-H23 -179°; O1-C2-N4-C5 3°; N6-C7-N8-C9 34°; C7-N8-C9-C10 78°; N8-C9-C10-N11 134°; hydrogen bond O3-H···N22 2.00 Å | 2.6
4: O1-C2-O3-H23 -180°; O1-C2-N4-C5 1°; N6-C7-N8-C9 25°; C7-N8-C9-C10 72°; N8-C9-C10-N11 7°; hydrogen bond O3-H···N22 1.99 Å | 4.0

COc1csc(F)n1

1: C1-O2-C3-C4 179° | 0.0
2: C1-O2-C3-C4 0° | 0.7

CC(=O)c1cc(C(N)=O)[nH]n1

1: C1-C2-C4-C5 -180°; C5-C6-C7-N8 -1°; C6-C7-N8-H16 0° | 0.0
2: C1-C2-C4-C5 0°; C5-C6-C7-N8 0°; C6-C7-N8-H16 -3° | 20.1
3: C1-C2-C4-C5 180°; C5-C6-C7-N8 159°; C6-C7-N8-H16 -33° | 21.8

CS(=O)(=O)[C@@H]1CC[C@@H]([C@@H]2CO2)C1=O

1: C1-S2-C5-C6 -177°; C7-C8-C9-C10 150° | 0.0
2: C1-S2-C5-C6 -176°; C7-C8-C9-C10 141° | 6.8
3: C1-S2-C5-C6 -176°; C7-C8-C9-C10 20° | 7.2
4: C1-S2-C5-C6 -176°; C7-C8-C9-C10 33° | 8.7